# Isomers, calculated (gas phase, 298.15 K)

## C10H18OSi (±0.5 kcal/mol)

isomer: enthalpy above the lowest of these (kcal/mol)
CC(=O)/C=C\[C@H]1C[C@@H]1[Si](C)(C)C: 0.0
C[Si](C)(C)/C=C/[C@H]1C[C@H]1[C@H]1CO1: 30.8
C[Si](C)(C)/C=C(/C1CC1)[C@H]1CO1: 32.1

## C9H18FN3O3S (±0.3 kcal/mol)

CC(=O)[C@H]1O[C@H](F)[C@@H]([C@H](NN)NO)[C@@H]1CCS: 0.0
CC(=O)[C@H]1O[C@H](F)[C@H]([C@H](NN)NO)[C@@H]1CCS: 1.3
CC(=O)[C@H]1O[C@H](F)[C@@H]([C@H](NN)NO)[C@H]1CCS: 4.6
CC(=O)[C@H]1O[C@H](F)[C@H]([C@@H](NN)NO)[C@@H]1CCS: 5.2

## C5H10BNO5 (±0.5 kcal/mol)

CC(=O)NC[C@H](B(O)O)C(=O)O: 0.0
O=C(O)CCNC(=O)CB(O)O: 0.8
O=CN(CCC(=O)O)CB(O)O: 11.5
CC(=O)OCC(=O)NCB(O)O: 13.0
CC(=O)OCOC(=N)CB(O)O: 25.0

## C16H19N3O (±0.3 kcal/mol)

C(=N\c1ccccc1)/c1ncc(CC[C@H]2CCCN2)o1: 0.0
C(=N/c1ccccc1)/c1ncc(CC[C@H]2CCCN2)o1: 0.4

## C12H16ClN5O (±0.3 kcal/mol)

Clc1nnncc1/C=N/O/C=C\[C@H]1CCCNCC1: 0.0
Clc1nnncc1/C=N/O/C=C/[C@H]1CCCNCC1: 0.0
Clc1nnncc1/C=N\O/C=C\[C@H]1CCCNCC1: 0.4
Clc1nnncc1/C=N\O/C=C/[C@H]1CCCNCC1: 1.5

## C7H12O2S (±0.2 kcal/mol)

COC(=O)[C@H]1CC[C@@H](S)C1: 0.0
COC(=O)[C@H]1CC[C@H](S)C1: 0.1

## C15H14N2 (±0.7 kcal/mol)

c1c[nH]c(CCc2ccc3ccncc3c2)c1: 0.0
C(=C\c1cnc2c(n1)CCC2)/c1ccccc1: 9.1

## C12H10N2O (±0.2 kcal/mol)

C=C/C=N/C(=O)Cc1ccc(C#N)cc1: 0.0
C=C/C=N\C(=O)Cc1ccc(C#N)cc1: 0.7